**Reaction enthalpies from bond strengths (calculated, gas phase, 298.15 K, bond dissociation enthalpies in kJ/mol, machine-learned potential, ±2 kJ/mol)**

N=C(C[N+](=O)[O-])OCC=O + water, O → O=[N+]([O-])CO + N=COCC=O
Broken: C-C in N=C(C[N+](=O)[O-])OCC=O 384.0, O-H in water, O 496.4
Formed: C-O in O=[N+]([O-])CO 403.9, C-H in N=COCC=O 426.4
ΔH = 880.4 - 830.3 = 50.1 kJ/mol

C=CC(C)NC=CC(=O)O + methane, C → CC=CC(=O)O + C=CC(C)N
Broken: C-N in C=CC(C)NC=CC(=O)O 462.6, C-H in methane, C 438.0
Formed: C-C in CC=CC(=O)O 435.1, N-H in C=CC(C)N 423.2
ΔH = 900.6 - 858.3 = 42.3 kJ/mol